# Calculated binding of pairs of molecules (gas phase, best geometry found, against the relaxed molecules far apart, from a machine-learned potential, ±0.1 kcal/mol)

| pair | binding energy (kcal/mol) | closest contact |
| --- | --- | --- |
| OC[C@@H]([SiH3])CBr with CBr (bromomethane) | 3.3 | H···H 2.57 Å |
| N=CC1CCC1 with CCl (chloromethane) | 3.5 | N···H 2.41 Å |
| F[C@@H]1COCO1 with CBr (bromomethane) | 3.7 | O···H 2.66 Å |
| C=CCN=C=N with S (hydrogen sulfide) | 3.8 | N···H 2.41 Å |
| CNC(C)=O (N-methylacetamide) with CP (methylphosphine) | 4.5 | O···H 2.45 Å |
| O=C=CC[SiH3] with C1CCOC1 (tetrahydrofuran) | 5.3 | H···O 2.40 Å |
| CSC (dimethyl sulfide) with ClCl (chlorine) | 6.0 | S···Cl 2.75 Å |
| [OH3+] (hydronium) with C#N (hydrogen cyanide) | 34.3 | H···N 1.37 Å |